# Geometry of CN(C)c1cccc(C(=O)OCCl)c1, C10H12ClNO2 (computed, isolated molecules, Å, at the energy minimum)

26
CN(C)c1cccc(C(=O)OCCl)c1
C 1.3409 2.2369 2.6145
N 1.2086 1.8522 1.2246
C 0.9215 2.9247 0.2937
C 0.6740 0.6038 0.9488
C 0.6329 -0.4073 1.9270
C 0.1367 -1.6690 1.6310
C -0.3480 -1.9738 0.3661
C -0.3271 -0.9738 -0.6027
C -0.8437 -1.1966 -1.9737
O -0.8636 -0.3766 -2.8525
O -1.3030 -2.4700 -2.1455
C -1.8727 -2.7341 -3.3968
Cl -3.5842 -2.2472 -3.4378
C 0.1685 0.2958 -0.3215
H 1.7424 3.2451 2.6587
H 2.0400 1.5825 3.1321
H 0.3852 2.2165 3.1514
H 1.4019 3.8313 0.6497
H 1.3302 2.6984 -0.6891
H -0.1527 3.1144 0.1853
H 0.9902 -0.2129 2.9260
H 0.1233 -2.4213 2.4069
H -0.7414 -2.9511 0.1377
H -1.8386 -3.8063 -3.5356
H -1.3667 -2.1876 -4.1837
H 0.1452 1.0260 -1.1146

Rotational constants (GHz): 1.443, 0.265, 0.237